Bond strengths (calculated, isolated molecules, 298.15 K, ±0.5 kcal/mol)

**ON=Cc1ccnc2ncncc12**

bond: radicals formed; bond dissociation enthalpy (kcal/mol)
N-O: hydroxyl radical, [OH] + [N]=Cc1ccnc2ncncc12; 62.9
O-H: [O]N=Cc1ccnc2ncncc12 + hydrogen atom, [H]; 83.5
C-H: ON=[C]c1ccnc2ncncc12 + hydrogen atom, [H]; 102.2
C-H: ON=Cc1ccnc2ncn[c]c12 + hydrogen atom, [H]; 104.0
C-H: ON=Cc1c[c]nc2ncncc12 + hydrogen atom, [H]; 106.1
C-H: ON=Cc1ccnc2n[c]ncc12 + hydrogen atom, [H]; 108.7
C-C: [CH]=NO + [c]1ccnc2ncncc12; 109.8
C-H: ON=Cc1[c]cnc2ncncc12 + hydrogen atom, [H]; 114.0

**COS(=O)(=O)OCOC(F)(F)F**

O-S: CO[S](=O)=O + [O]COC(F)(F)F; 79.6
O-S: methoxy radical, C[O] + O=[S](=O)OCOC(F)(F)F; 84.1
C-O: COS([O])(=O)=O + [CH2]OC(F)(F)F; 88.7
C-O: methyl radical, [CH3] + [O]S(=O)(=O)OCOC(F)(F)F; 88.8
C-O: COS(=O)(=O)OC[O] + F[C](F)F; 98.2
C-O: [CH2]OS(=O)(=O)OC + [O]C(F)(F)F; 98.9
C-H: COS(=O)(=O)O[CH]OC(F)(F)F + hydrogen atom, [H]; 101.5
C-H: [CH2]OS(=O)(=O)OCOC(F)(F)F + hydrogen atom, [H]; 102.3
C-F: COS(=O)(=O)OCO[C](F)F + fluorine atom, [F]; 127.8

**CC(C)c1ccc(F)nn1**

C-C: methyl radical, [CH3] + C[CH]c1ccc(F)nn1; 77.9
C-H: C[C](C)c1ccc(F)nn1 + hydrogen atom, [H]; 87.0
C-C: isopropyl radical, C[CH]C + Fc1cc[c]nn1; 100.6
C-H: [CH2]C(C)c1ccc(F)nn1 + hydrogen atom, [H]; 101.6
C-H: CC(C)c1[c]cc(F)nn1 + hydrogen atom, [H]; 111.1
C-H: CC(C)c1c[c]c(F)nn1 + hydrogen atom, [H]; 112.8
C-F: CC(C)c1cc[c]nn1 + fluorine atom, [F]; 125.3

**CCCNS(=O)(=O)COC(C)=O**

C-S: CCCN[S](=O)=O + [CH2]OC(C)=O; 70.3
N-S: CCC[NH] + CC(=O)OC[S](=O)=O; 75.3
C-C: ethyl radical, [CH2]C + [CH2]NS(=O)(=O)COC(C)=O; 84.6
C-O: [CH2]S(=O)(=O)NCCC + CC([O])=O; 87.6
C-C: methyl radical, [CH3] + [CH2]CNS(=O)(=O)COC(C)=O; 90.5
C-N: [CH2]CC + CC(=O)OCS([NH])(=O)=O; 91.7
C-H: CC[CH]NS(=O)(=O)COC(C)=O + hydrogen atom, [H]; 94.3
C-C: CCCNS(=O)(=O)CO[C]=O + methyl radical, [CH3]; 96.8
C-H: [CH2]C(=O)OCS(=O)(=O)NCCC + hydrogen atom, [H]; 98.8
C-H: CCCNS(=O)(=O)[CH]OC(C)=O + hydrogen atom, [H]; 99.3
C-H: C[CH]CNS(=O)(=O)COC(C)=O + hydrogen atom, [H]; 99.5
C-O: CCCNS(=O)(=O)C[O] + acetyl radical, C[C]=O; 100.3
C-H: [CH2]CCNS(=O)(=O)COC(C)=O + hydrogen atom, [H]; 100.8
N-H: CCC[N]S(=O)(=O)COC(C)=O + hydrogen atom, [H]; 101.7

**CC(C)c1cscc1C=O**

C-C: methyl radical, [CH3] + C[CH]c1cscc1C=O; 77.0
C-H: CC(C)c1cscc1[C]=O + hydrogen atom, [H]; 90.2
C-H: C[C](C)c1cscc1C=O + hydrogen atom, [H]; 90.7
C-C: CC(C)c1[c]csc1 + formyl radical, [CH]=O; 101.5
C-H: [CH2]C(C)c1cscc1C=O + hydrogen atom, [H]; 102.1
C-C: isopropyl radical, C[CH]C + O=Cc1[c]csc1; 105.3
C-H: CC(C)c1[c]scc1C=O + hydrogen atom, [H]; 117.3
C-H: CC(C)c1cs[c]c1C=O + hydrogen atom, [H]; 118.0